## Calculated tautomers (isolated molecules, 298.15 K, from a machine-learned potential, ±2 kJ/mol)

tautomer A: tautomer B; ΔH (A to B) (kJ/mol); ΔG (A to B) (kJ/mol)
- C=C(O)OCOC(O)=COC(C)=O: CC(=O)OCOC(=O)COC(C)=O; -208; -213
- C=C(O)OC=C(O)OCOC(C)=O: CC(=O)OCOC(=O)COC(C)=O; -211; -215
- C=C(O)OCC(=O)OCOC(C)=O: CC(=O)OCOC(=O)COC(C)=O; -115; -119
- C=C(O)OCOC(=O)COC(C)=O: CC(=O)OCOC(=O)COC(C)=O; -102; -105